Reaction enthalpies from bond strengths (computed, gas phase, 298.15 K, bond dissociation enthalpies in kcal/mol, ±0.5 kcal/mol):

ClC1CN(Br)CCO1 + OO -> OC1CN(Br)CC(Cl)O1 + O
Broken: C-H in ClC1CN(Br)CCO1 98.0, O-O in OO 50.1
Formed: C-O in OC1CN(Br)CC(Cl)O1 100.5, H-O in O 118.6
ΔH = 148.1 - 219.1 = -71.0 kcal/mol

ClC1CN(C2CC2)CCO1 + ClCl -> ClC1CN(Cl)CCO1 + ClC1CC1
Broken: N-C in ClC1CN(C2CC2)CCO1 92.6, Cl-Cl in ClCl 57.8
Formed: N-Cl in ClC1CN(Cl)CCO1 58.0, C-Cl in ClC1CC1 91.7
ΔH = 150.4 - 149.7 = 0.7 kcal/mol

ClN1CCOC(Br)C1 + [H][H] -> Br + ClN1CCOCC1
Broken: Br-C in ClN1CCOC(Br)C1 66.2, H-H in [H][H] 104.1
Formed: Br-H in Br 87.2, C-H in ClN1CCOCC1 97.3
ΔH = 170.3 - 184.5 = -14.2 kcal/mol

ClN1CCOC(Cc2ccccc2)C1 + OO -> OCc1ccccc1 + OC1CN(Cl)CCO1
Broken: C-C in ClN1CCOC(Cc2ccccc2)C1 77.7, O-O in OO 50.1
Formed: C-O in OCc1ccccc1 81.3, C-O in OC1CN(Cl)CCO1 99.4
ΔH = 127.8 - 180.7 = -52.9 kcal/mol

ClN1CCOC(c2ccccc2)C1 + [H][H] -> c1ccccc1 + ClN1CCOCC1
Broken: C-C in ClN1CCOC(c2ccccc2)C1 100.0, H-H in [H][H] 104.1
Formed: C-H in c1ccccc1 112.6, C-H in ClN1CCOCC1 97.3
ΔH = 204.1 - 209.9 = -5.8 kcal/mol